# Computed proton affinities of CC(O)CO[N+](=O)[O-] (isolated molecules, 298.15 K, ±1.9 kJ/mol)

{"ion_formed": "CC([OH2+])CO[N+](=O)[O-]", "atom": "O", "proton_affinity_kj_per_mol": 788.4}